Geometry and vibrations, calculated (gas phase, Å, at the energy minimum)

O=[N+]([O-])[C@H]1CCCC[C@H]1[N+](=O)[O-], C6H10N2O4:

22
O=[N+]([O-])[C@H]1CCCC[C@H]1[N+](=O)[O-] C6H10N2O4
H -1.1264 -0.8400 -2.4578
O 2.0079 2.1654 0.4881
H 0.2480 1.0087 1.9435
H 0.8480 -1.3190 -1.0679
O 1.2538 -1.0896 2.7101
H -0.4709 -2.3684 -0.5815
O 2.4084 0.0655 0.1366
H -1.6857 1.4053 0.4998
H -1.4351 1.5918 -1.9638
H -2.1260 -0.5974 -1.0382
C -0.6945 1.5000 0.0505
N 0.8791 -1.6096 1.6704
C -1.1115 -0.4788 -1.4304
H -0.4063 2.5468 0.1073
H 0.2528 1.1359 -1.8483
C -0.7287 0.9959 -1.3870
C -0.0530 -0.7951 0.8017
H -1.0191 -0.9212 1.2978
C -0.1415 -1.3332 -0.6154
O 1.1469 -2.7385 1.3092
C 0.2689 0.6852 0.9067
N 1.6849 0.9906 0.4684

Frequencies (harmonic, cm-1): 34, 65, 124, 137, 168, 250, 281, 334, 356, 390, 452, 483, 515, 557, 623, 664, 768, 781, 826, 855, 870, 901, 930, 944, 959, 1041, 1056, 1095, 1110, 1142, 1176, 1244, 1271, 1278, 1316, 1331, 1363, 1367, 1376, 1388, 1391, 1400, 1404, 1416, 1487, 1499, 1501, 1513, 1614, 1620, 3024, 3036, 3050, 3055, 3086, 3097, 3100, 3128, 3134, 3141
Zero-point energy: 110.8 kcal/mol
Entropy at 298.15 K (vibrations below 60 cm^-1 counted as 60): 422.8 J/(mol K)
Rotational constants (GHz): 1.279, 0.951, 0.682

O=[N+]([O-])[C@H]1CCCC[C@@H]1[N+](=O)[O-], C6H10N2O4:

22
O=[N+]([O-])[C@H]1CCCC[C@@H]1[N+](=O)[O-] C6H10N2O4
C -1.0156 -0.0851 0.0023
C 0.0576 0.4996 0.8867
C -0.5792 -0.0515 -1.4594
C 0.7242 -0.8228 -1.6343
O 0.2738 1.1964 3.0832
H -1.3753 -0.4743 -2.0693
N -0.3447 0.4613 2.3349
O -2.2564 1.8198 0.5649
C 1.8113 -0.2732 -0.7188
O -3.3038 0.1174 -0.2799
N -2.3029 0.6826 0.1219
H 1.0394 -0.7698 -2.6757
O -1.2189 -0.3232 2.6691
H 0.2119 1.5534 0.6702
H 2.1077 0.1583 1.3894
H 1.1900 -1.3128 1.0679
H 2.7254 -0.8573 -0.8180
H -0.4409 0.9895 -1.7624
H 0.5530 -1.8779 -1.4055
C 1.3578 -0.2848 0.7367
H 2.0529 0.7513 -1.0134
H -1.2672 -1.0969 0.3095

Frequencies (harmonic, cm-1): 38, 66, 97, 139, 149, 231, 267, 318, 347, 350, 394, 461, 502, 591, 686, 691, 756, 770, 825, 872, 878, 916, 926, 973, 982, 1043, 1070, 1089, 1126, 1158, 1164, 1246, 1268, 1277, 1312, 1331, 1333, 1367, 1372, 1384, 1392, 1407, 1411, 1424, 1495, 1496, 1504, 1513, 1620, 1620, 3033, 3037, 3043, 3045, 3097, 3100, 3114, 3114, 3127, 3138
Zero-point energy: 110.8 kcal/mol
Entropy at 298.15 K (vibrations below 60 cm^-1 counted as 60): 423.1 J/(mol K)
Rotational constants (GHz): 1.107, 1.002, 0.610

CCc1ccc2ccc(F)nc2c1, C11H10FN:

23
CCc1ccc2ccc(F)nc2c1 C11H10FN
H -4.4633 -0.8945 -0.5090
C 0.3193 1.7140 0.0027
H 4.5358 0.5121 1.5017
H -1.6633 1.9600 -0.7296
N 2.0996 -1.5139 0.3911
C -0.0963 -1.0185 -0.4065
H -2.3371 -1.5994 -1.6123
C 1.1418 -0.5774 0.1085
H 0.4838 2.7723 0.1576
C 1.3563 0.8051 0.3154
C -1.0979 -0.1249 -0.7050
H -3.2191 -1.2230 0.7014
F 4.1492 -1.9906 1.1371
H -0.2297 -2.0811 -0.5589
C -0.8746 1.2579 -0.4911
H -3.6216 0.4389 0.2831
C 3.5612 0.2699 1.1084
H 2.8084 2.2620 0.9936
C 3.2158 -1.0762 0.8585
C -3.5006 -0.5660 -0.1205
C -2.4339 -0.5893 -1.2142
C 2.6125 1.2109 0.8286
H -2.7466 0.0517 -2.0408

Frequencies (harmonic, cm-1): 41, 87, 127, 190, 200, 263, 306, 340, 368, 425, 454, 478, 494, 507, 636, 642, 685, 698, 781, 791, 793, 801, 812, 854, 912, 959, 975, 984, 989, 1006, 1083, 1096, 1129, 1162, 1200, 1227, 1264, 1273, 1299, 1336, 1357, 1390, 1414, 1416, 1474, 1492, 1496, 1505, 1515, 1550, 1625, 1657, 1676, 3039, 3043, 3088, 3119, 3122, 3170, 3187, 3188, 3190, 3228
Zero-point energy: 115.2 kcal/mol
Entropy at 298.15 K (vibrations below 60 cm^-1 counted as 60): 422.5 J/(mol K)
Rotational constants (GHz): 1.990, 0.460, 0.387